## Conformers (computed, isolated molecules, atoms numbered as in the SMILES, hydrogens last, ±0.4 kJ/mol)

### N#Cc1ccc(/C=C\[C@@H](Cl)C=O)cc1

conformer: shape | energy above the lowest (kJ/mol)
- 1: C5-C6-C7-C8 40°; C7-C8-C9-Cl10 135°; C8-C9-C11-O12 102° | 0.0
- 2: C5-C6-C7-C8 140°; C7-C8-C9-Cl10 103°; C8-C9-C11-O12 10° | 1.5
- 3: C5-C6-C7-C8 47°; C7-C8-C9-Cl10 132°; C8-C9-C11-O12 40° | 3.2

### NC(=O)[C@@H](C=O)/C=C/C1CC1

- 1: H12-N1-C2-O3 -9°; N1-C2-C4-C5 -38°; C2-C4-C5-O6 29°; C2-C4-C7-C8 119°; C7-C8-C9-C10 -92°; hydrogen bond N1-H···O6 2.01 Å | 0.0
- 2: H12-N1-C2-O3 4°; N1-C2-C4-C5 -132°; C2-C4-C5-O6 135°; C2-C4-C7-C8 102°; C7-C8-C9-C10 -87° | 0.1
- 3: H12-N1-C2-O3 -5°; N1-C2-C4-C5 -22°; C2-C4-C5-O6 15°; C2-C4-C7-C8 -110°; C7-C8-C9-C10 -92°; hydrogen bond N1-H···O6 1.97 Å | 0.8
- 4: H12-N1-C2-O3 -9°; N1-C2-C4-C5 -37°; C2-C4-C5-O6 28°; C2-C4-C7-C8 117°; C7-C8-C9-C10 -34°; hydrogen bond N1-H···O6 2.00 Å | 2.0